## Isomers, calculated (isolated molecules, 298.15 K)

### C6H13N3O (±0.8 kJ/mol)

{"isomer": "N/C(=N\\O)[C@H](N)C1CCC1", "delta_h_relative_to_the_lowest_isomer_listed_kj_per_mol": 0}
{"isomer": "N/C(=N/O)[C@H](N)C1CCC1", "delta_h_relative_to_the_lowest_isomer_listed_kj_per_mol": 21}

### C5H10O2S (±1.5 kJ/mol)

{"isomer": "CCSCC(=O)OC", "delta_h_relative_to_the_lowest_isomer_listed_kj_per_mol": 0}
{"isomer": "CC(=O)CSCCO", "delta_h_relative_to_the_lowest_isomer_listed_kj_per_mol": 29}
{"isomer": "CC(=O)CC[S@](C)=O", "delta_h_relative_to_the_lowest_isomer_listed_kj_per_mol": 73}
{"isomer": "C=C(C)CS(C)(=O)=O", "delta_h_relative_to_the_lowest_isomer_listed_kj_per_mol": 74}
{"isomer": "C=CCCS(C)(=O)=O", "delta_h_relative_to_the_lowest_isomer_listed_kj_per_mol": 91}
{"isomer": "CS(=O)(=O)CC1CC1", "delta_h_relative_to_the_lowest_isomer_listed_kj_per_mol": 113}
{"isomer": "CSCOC[C@H]1CO1", "delta_h_relative_to_the_lowest_isomer_listed_kj_per_mol": 193}
{"isomer": "C=CCOC[S@](C)=O", "delta_h_relative_to_the_lowest_isomer_listed_kj_per_mol": 205}

### C9H12FNO2 (±1 kJ/mol)

{"isomer": "O=C1NC(=O)[C@H](C2CCC2)[C@H]1CF", "delta_h_relative_to_the_lowest_isomer_listed_kj_per_mol": 0}
{"isomer": "O=C1NC(=O)[C@H](C2CCC2)[C@@H]1CF", "delta_h_relative_to_the_lowest_isomer_listed_kj_per_mol": 7}

### C13H24N2OS (±1.1 kJ/mol)

{"isomer": "CC(C)(C)[C@]12NCSC[C@H]1CCC[C@@H]2C(N)=O", "delta_h_relative_to_the_lowest_isomer_listed_kj_per_mol": 0}
{"isomer": "CC(C)(C)[C@]12NCSC[C@@H]1CCC[C@@H]2C(N)=O", "delta_h_relative_to_the_lowest_isomer_listed_kj_per_mol": 9}
{"isomer": "CC(C)(C)[C@]12NCSC[C@H]1CCC[C@H]2C(N)=O", "delta_h_relative_to_the_lowest_isomer_listed_kj_per_mol": 11}
{"isomer": "CC(C)(C)[C@]12NCSC[C@@H]1CCC[C@H]2C(N)=O", "delta_h_relative_to_the_lowest_isomer_listed_kj_per_mol": 16}

### C12H13N (±1 kJ/mol)

{"isomer": "C=C/N=C/C=C/c1ccc(C)cc1", "delta_h_relative_to_the_lowest_isomer_listed_kj_per_mol": 0}
{"isomer": "C=C/N=C/C=C\\c1ccc(C)cc1", "delta_h_relative_to_the_lowest_isomer_listed_kj_per_mol": 13}
{"isomer": "C=C/N=C\\C=C\\c1ccc(C)cc1", "delta_h_relative_to_the_lowest_isomer_listed_kj_per_mol": 17}
{"isomer": "C=C/N=C\\C=C/c1ccc(C)cc1", "delta_h_relative_to_the_lowest_isomer_listed_kj_per_mol": 29}

### C11H18N2 (±2 kJ/mol)

{"isomer": "CN(C)c1cncc(C(C)(C)C)c1", "delta_h_relative_to_the_lowest_isomer_listed_kj_per_mol": 0}
{"isomer": "N#C[C@](N)(CC1CCC1)C1CCC1", "delta_h_relative_to_the_lowest_isomer_listed_kj_per_mol": 124}
{"isomer": "C=C[C@H]1CCC[C@H]1/N=N/[C@@H]1C[C@H]1C", "delta_h_relative_to_the_lowest_isomer_listed_kj_per_mol": 213}

### C15H27NS (±3 kJ/mol)

{"isomer": "C1CCC[C@H]2[C@H](CC1)CSC[C@H]1CCCN[C@@H]12", "delta_h_relative_to_the_lowest_isomer_listed_kj_per_mol": 0}
{"isomer": "C1CCN[C@H]2CCCC[C@@H]3CSCC[C@]32CC1", "delta_h_relative_to_the_lowest_isomer_listed_kj_per_mol": 7}

### C11H13FO (±2 kJ/mol)

{"isomer": "F[C@H]1CCC[C@H](c2ccccc2)O1", "delta_h_relative_to_the_lowest_isomer_listed_kj_per_mol": 0}
{"isomer": "F[C@H]1C[C@H](Cc2ccccc2)CO1", "delta_h_relative_to_the_lowest_isomer_listed_kj_per_mol": 14}
{"isomer": "F[C@H]1CO[C@H](Cc2ccccc2)C1", "delta_h_relative_to_the_lowest_isomer_listed_kj_per_mol": 40}